Enthalpies of isomers (calculated, gas phase, 298.15 K):

C8H15ClO2 (±0.2 kcal/mol)

isomer	enthalpy above the lowest of these (kcal/mol)
O[C@H](CC1CCC1)[C@@H](O)CCl	0.0
O[C@@H](CCl)[C@@H](O)CC1CCC1	0.0

C5H9N5O4 (±0.6 kcal/mol)

isomer	enthalpy above the lowest of these (kcal/mol)
COC(=O)n1nnc(N)c1NOCO	38.9
N[C@@H](CO)Oc1nnnn1CC(=O)O	0.0

C14H22N2S (±0.3 kcal/mol)

isomer	enthalpy above the lowest of these (kcal/mol)
C(#C[C@@H]1C[C@H]2CCCN[C@@H]2CS1)[C@@H]1CCNC1	6.2
C(#C[C@@H]1C[C@@H]2CCCN[C@@H]2CS1)[C@@H]1CCNC1	2.1
C(#C[C@@H]1C[C@@H]2CCCN[C@@H]2CS1)[C@H]1CCNC1	1.2
C(#C[C@@H]1C[C@@H]2CCCN[C@H]2CS1)[C@@H]1CCNC1	0.0

C11H20N2O2 (±0.2 kcal/mol)

isomer	enthalpy above the lowest of these (kcal/mol)
C1NC[C@@H]2[C@@H]3CCOCC[C@H]3CO[C@H]2N1	4.5
C1NC[C@@H]2[C@@H]3CCOCC[C@@H]3CO[C@@H]2N1	3.2
C1NC[C@@H]2[C@H]3CCOCC[C@@H]3CO[C@@H]2N1	0.9
C1NC[C@@H]2[C@@H]3CCOCC[C@H]3CO[C@@H]2N1	0.0

C3H4ClNOS (±0.17 kcal/mol)

isomer	enthalpy above the lowest of these (kcal/mol)
O=C(CS)/N=C/Cl	1.0
O=C(CS)/N=C\Cl	0.0

C13H22O (±0.2 kcal/mol)

isomer	enthalpy above the lowest of these (kcal/mol)
C1CC[C@@H]2[C@H](C1)CC[C@@H]1COCC[C@@H]12	11.6
C1CC[C@@H]2[C@@H](C1)CC[C@H]1COCC[C@H]12	8.6
C1CC[C@@H]2[C@@H](C1)CC[C@@H]1COCC[C@@H]12	2.0
C1CC[C@@H]2[C@@H](C1)CC[C@@H]1COCC[C@H]12	0.0

C6H13NO3S (±0.5 kcal/mol)

isomer	enthalpy above the lowest of these (kcal/mol)
COCCC(=N)OC[S@@](C)=O	33.6
CN(/C=C/S(C)(=O)=O)CCO	21.3
CC(=O)OC[C@@H](CN)[S@@](C)=O	4.6
CS(=O)(=O)[C@@H]1C[C@@H](O)CCN1	0.0

C5H12NP (±0.3 kcal/mol)

isomer	enthalpy above the lowest of these (kcal/mol)
C=CC[P@@H]N(C)C	13.5
CP(C)[C@@H]1CCN1	13.4
CC/N=C/P(C)C	1.7
C/N=C/CP(C)C	0.0